# Reaction energies, calculated (gas phase, 298.15 K, machine-learned potential, ±2 kJ/mol)

reaction: type; reaction enthalpy (kJ/mol)
- CC(=O)N=C[SiH3] + [H][H] → CC(=O)NC[SiH3]: hydrogenation of the C=N bond; -149
- CC(=O)N=C[SiH3] + ClCl → O=C(CCl)N=C[SiH3] + Cl: chlorination of a saturated carbon; -98